Electron affinities of radicals, computed (gas phase, 298.15 K, ±1.8 kJ/mol)

radical	anion	electron affinity (kJ/mol)
[O]C1CCC1Oc1ccccc1	[O-]C1CCC1Oc1ccccc1	240
[NH]CC1CCNC1	[NH-]CC1CCNC1	109
NCC1CC[N]C1	NCC1CC[N-]C1	86